Calculated electron affinities of radicals (isolated molecules, 298.15 K, ±0.02 eV):

radical                             anion                                electron affinity (eV)
N#Cn1nccc1N[NH]                     N#Cn1nccc1N[NH-]                     1.346
CC(=O)[C]1C=CCCC1C1CCC1             CC(=O)[C-]1C=CCCC1C1CCC1             1.687
CS(=O)(=O)c1cnc(C[NH])cn1           CS(=O)(=O)c1cnc(C[NH-])cn1           1.926
[CH2]C(=O)C1C=CCCC1C1CCC1           [CH2-]C(=O)C1C=CCCC1C1CCC1           1.986
N#Cn1nccc1[N]N                      N#Cn1nccc1[N-]N                      2.061
[CH2]C(=O)c1cccc(NCBr)c1            [CH2-]C(=O)c1cccc(NCBr)c1            2.237
CCc1cccc(OC[S])c1                   CCc1cccc(OC[S-])c1                   2.537
[O]Oc1ccc(C=O)cc1                   O=Cc1ccc(O[O-])cc1                   2.546
CSC(Br)C[O]                         CSC(Br)C[O-]                         2.594
[CH2]S(=O)(=O)c1cnc(CN)cn1          [CH2-]S(=O)(=O)c1cnc(CN)cn1          2.651
CCc1cc(Cl)c([O])c(C(=O)NC2CCCS2)c1  CCc1cc(Cl)c([O-])c(C(=O)NC2CCCS2)c1  3.154
[O]Cn1cnnn1                         [O-]Cn1cnnn1                         3.428
CCc1cc(Cl)c(O)c(C(=O)[N]C2CCCS2)c1  CCc1cc(Cl)c(O)c(C(=O)[N-]C2CCCS2)c1  3.630